Computed bond lengths and angles (isolated molecules, atoms numbered as in the SMILES, hydrogens last):

CSCC[C@@H](C)C1CC1

bond: length (Å)
C1-S2: 1.800
S2-C3: 1.808
C3-C4: 1.524
C4-C5: 1.527
C5-C6: 1.524
C5-C7: 1.508
C7-C8: 1.500
C8-C9: 1.507
C9-C7: 1.501

angle: value (degrees)
C1-S2-C3: 99.8
S2-C3-C4: 115.4
C3-C4-C5: 115.4
C4-C5-C6: 112.1
C4-C5-C7: 109.7
C6-C5-C7: 110.9
C5-C7-C8: 119.6
C5-C7-C9: 119.4
C8-C7-C9: 60.3
C7-C8-C9: 59.9
C8-C9-C7: 59.8

CSCC[C@@H](C)N(C)C

bond: length (Å)
C1-S2: 1.803
S2-C3: 1.813
C3-C4: 1.522
C4-C5: 1.525
C5-C6: 1.529
C5-N7: 1.467
N7-C8: 1.450
N7-C9: 1.451

angle: value (degrees)
C1-S2-C3: 100.8
S2-C3-C4: 114.3
C3-C4-C5: 115.0
C4-C5-C6: 109.9
C4-C5-N7: 111.3
C6-C5-N7: 115.0
C5-N7-C8: 112.2
C5-N7-C9: 114.5
C8-N7-C9: 110.0

CSCC[C@@H](C)NC(C)=O

bond: length (Å)
C1-S2: 1.800
S2-C3: 1.812
C3-C4: 1.525
C4-C5: 1.533
C5-C6: 1.520
C5-N7: 1.455
N7-C8: 1.358
C8-C9: 1.510
C8=O10: 1.221

angle: value (degrees)
C1-S2-C3: 99.9
S2-C3-C4: 117.2
C3-C4-C5: 116.7
C4-C5-C6: 113.3
C4-C5-N7: 112.2
C6-C5-N7: 109.5
C5-N7-C8: 121.2
N7-C8-C9: 115.4
N7-C8-O10: 122.8
C9-C8-O10: 121.8

C#C[C@@H](C)CC(N)=O

bond: length (Å)
C1#C2: 1.206
C2-C3: 1.464
C3-C4: 1.529
C3-C5: 1.529
C5-C6: 1.516
C6-N7: 1.360
C6=O8: 1.215

angle: value (degrees)
C1-C2-C3: 178.7
C2-C3-C4: 110.9
C2-C3-C5: 109.8
C4-C3-C5: 111.4
C3-C5-C6: 111.4
C5-C6-N7: 115.2
C5-C6-O8: 122.6
N7-C6-O8: 122.2

C#C[C@@H](C)CF

bond: length (Å)
C1#C2: 1.205
C2-C3: 1.464
C3-C4: 1.527
C3-C5: 1.521
C5-F6: 1.386

angle: value (degrees)
C1-C2-C3: 177.9
C2-C3-C4: 111.6
C2-C3-C5: 108.4
C4-C3-C5: 111.4
C3-C5-F6: 109.3